# Bonds broken and formed, computed (gas phase, 298.15 K, bond dissociation enthalpies in kJ/mol, ±1.9 kJ/mol)

CC#CC1=CC1 + hydrogen ([H][H]) -> C#CC1=CC1 + methane (C); broken C-C in CC#CC1=CC1 517, H-H in hydrogen ([H][H]) 435; formed C-H in C#CC1=CC1 546, C-H in methane (C) 438; ΔH 952 - 984 = -32 kJ/mol

C=CCCCCN + chloromethane (CCl) -> C=CCCCCC + NCl; broken C-N in C=CCCCCN 357, C-Cl in chloromethane (CCl) 350; formed C-C in C=CCCCCC 374, N-Cl in NCl 256; ΔH 707 - 630 = 77 kJ/mol